## Electron affinities of radicals (calculated, gas phase, 298.15 K, from a machine-learned potential, ±0.018 eV)

{"radical": "[NH]C(=O)CC=O", "anion": "[NH-]C(=O)CC=O", "electron_affinity_ev": 3.279}
{"radical": "NC(=O)[CH]C=O", "anion": "NC(=O)[CH-]C=O", "electron_affinity_ev": 2.872}